# Computed acidities (isolated molecules, 298.15 K, ±1.9 kJ/mol)

## C=COC(C=C)CC#N

ion formed: atom, deprotonation enthalpy (kJ/mol)
- C=COC(C=C)[CH-]C#N: C, 1497.4

## CC(=O)NCCN=O

- CC(=O)[N-]CCN=O: N, 1480.2
- [CH2-]C(=O)NCCN=O: C, 1554.0

## C=CCNS(=O)(=O)CC

- C=CC[N-]S(=O)(=O)CC: N, 1447.6
- C=CCNS(=O)(=O)[CH-]C: C, 1545.3

## CSCC(N)=S

- CSCC([NH-])=S: N, 1438.4

## C#CC(C)CN

- [C-]#CC(C)CN: C, 1572.1
- C#CC(C)C[NH-]: N, 1634.7

## NC(=O)C1=NOCC1

- [NH-]C(=O)C1=NOCC1: N, 1488.4

## CC1CC(C)C(=O)O1

- C[C-]1CC(C)OC1=O: C, 1547.6